**Conformers (computed, isolated molecules, atoms numbered as in the SMILES, hydrogens last, ±0.4 kJ/mol)**

C=C[C@H]1CC[C@H](C(=O)O)[C@H](S(C)(=O)=O)C1

conformer	shape	relative energy (kJ/mol)
1	C1-C2-C3-C4 13°; C5-C6-C7-O8 -105°; C6-C7-O9-H25 -179°; C6-C10-S11-C12 -98°; C2 on C3 axial; C7 on C6 axial; S11 on C10 equatorial	0.00
2	C1-C2-C3-C4 117°; C5-C6-C7-O8 -103°; C6-C7-O9-H25 -179°; C6-C10-S11-C12 -99°; C2 on C3 axial; C7 on C6 axial; S11 on C10 equatorial	1.41
3	C1-C2-C3-C4 -137°; C5-C6-C7-O8 -25°; C6-C7-O9-H25 8°; C6-C10-S11-C12 -89°; C2 on C3 axial; C7 on C6 axial; S11 on C10 equatorial; hydrogen bond O9-H···O13 1.90 Å	2.67
4	C1-C2-C3-C4 -1°; C5-C6-C7-O8 -10°; C6-C7-O9-H25 -178°; C6-C10-S11-C12 69°; C2 on C3 equatorial; C7 on C6 equatorial; S11 on C10 axial	5.49
5	C1-C2-C3-C4 122°; C5-C6-C7-O8 -50°; C6-C7-O9-H25 177°; C6-C10-S11-C12 54°; C2 on C3 axial; C7 on C6 axial; S11 on C10 equatorial	7.64

C=C[C@H]1CC[C@H](C(=O)O)[C@@H](S(C)(=O)=O)C1

conformer	shape	relative energy (kJ/mol)
1	C1-C2-C3-C4 118°; C5-C6-C7-O8 -93°; C6-C7-O9-H25 -178°; C6-C10-S11-C12 -108°; C2 on C3 equatorial; C7 on C6 equatorial; S11 on C10 equatorial	0.00
2	C1-C2-C3-C4 -123°; C5-C6-C7-O8 -93°; C6-C7-O9-H25 -178°; C6-C10-S11-C12 -109°; C2 on C3 equatorial; C7 on C6 equatorial; S11 on C10 equatorial	0.80
3	C1-C2-C3-C4 119°; C5-C6-C7-O8 -77°; C6-C7-O9-H25 -178°; C6-C10-S11-C12 -159°; C2 on C3 equatorial; C7 on C6 equatorial; S11 on C10 equatorial	3.26
4	C1-C2-C3-C4 -125°; C5-C6-C7-O8 119°; C6-C7-O9-H25 -176°; C6-C10-S11-C12 50°; C2 on C3 equatorial; C7 on C6 equatorial; S11 on C10 equatorial	6.33
5	C1-C2-C3-C4 -2°; C5-C6-C7-O8 -53°; C6-C7-O9-H25 177°; C6-C10-S11-C12 55°; C2 on C3 equatorial; C7 on C6 equatorial; S11 on C10 equatorial	7.60

C=C[C@H]1CC[C@H](C(=O)OC)[C@H](C=C)C1

conformer	shape	relative energy (kJ/mol)
1	C1-C2-C3-C4 119°; C5-C6-C7-O8 -8°; C6-C7-O9-C10 177°; C6-C11-C12-C13 117°; C2 on C3 equatorial; C7 on C6 equatorial; C12 on C11 axial	0.00
2	C1-C2-C3-C4 -123°; C5-C6-C7-O8 -7°; C6-C7-O9-C10 177°; C6-C11-C12-C13 117°; C2 on C3 equatorial; C7 on C6 equatorial; C12 on C11 axial	1.63
3	C1-C2-C3-C4 119°; C5-C6-C7-O8 169°; C6-C7-O9-C10 -176°; C6-C11-C12-C13 112°; C2 on C3 equatorial; C7 on C6 equatorial; C12 on C11 axial	3.06
4	C1-C2-C3-C4 -123°; C5-C6-C7-O8 -9°; C6-C7-O9-C10 179°; C6-C11-C12-C13 -137°; C2 on C3 equatorial; C7 on C6 equatorial; C12 on C11 axial	4.33

C=C[C@H]1CC[C@@H](C(=O)OC)[C@H](C=C)C1

conformer	shape	relative energy (kJ/mol)
1	C1-C2-C3-C4 118°; C5-C6-C7-O8 62°; C6-C7-O9-C10 -179°; C6-C11-C12-C13 113°; C2 on C3 axial; C7 on C6 equatorial; C12 on C11 equatorial	0.00
2	C1-C2-C3-C4 118°; C5-C6-C7-O8 -110°; C6-C7-O9-C10 179°; C6-C11-C12-C13 117°; C2 on C3 axial; C7 on C6 equatorial; C12 on C11 equatorial	2.51
3	C1-C2-C3-C4 120°; C5-C6-C7-O8 75°; C6-C7-O9-C10 178°; C6-C11-C12-C13 -10°; C2 on C3 axial; C7 on C6 equatorial; C12 on C11 equatorial	2.72
4	C1-C2-C3-C4 118°; C5-C6-C7-O8 132°; C6-C7-O9-C10 -179°; C6-C11-C12-C13 -134°; C2 on C3 equatorial; C7 on C6 axial; C12 on C11 axial	3.23
5	C1-C2-C3-C4 10°; C5-C6-C7-O8 -103°; C6-C7-O9-C10 -179°; C6-C11-C12-C13 -11°; C2 on C3 axial; C7 on C6 equatorial; C12 on C11 equatorial	4.47

C=C[C@H]1CC[C@@H](C(=O)OC)[C@@H](C=C)C1

conformer	shape	relative energy (kJ/mol)
1	C1-C2-C3-C4 -3°; C5-C6-C7-O8 101°; C6-C7-O9-C10 178°; C6-C11-C12-C13 -112°; C2 on C3 equatorial; C7 on C6 axial; C12 on C11 equatorial	0.00
2	C1-C2-C3-C4 119°; C5-C6-C7-O8 77°; C6-C7-O9-C10 178°; C6-C11-C12-C13 -9°; C2 on C3 equatorial; C7 on C6 axial; C12 on C11 equatorial	1.33
3	C1-C2-C3-C4 119°; C5-C6-C7-O8 -83°; C6-C7-O9-C10 -178°; C6-C11-C12-C13 -111°; C2 on C3 equatorial; C7 on C6 axial; C12 on C11 equatorial	5.15
4	C1-C2-C3-C4 -2°; C5-C6-C7-O8 -112°; C6-C7-O9-C10 179°; C6-C11-C12-C13 125°; C2 on C3 equatorial; C7 on C6 axial; C12 on C11 equatorial	6.73

C=C[C@H]1CC[C@H](C(C)(C)O)[C@@H](C(C)=O)O1

conformer	shape	relative energy (kJ/mol)
1	C1-C2-C3-C4 113°; C5-C6-C7-C8 -71°; C6-C7-O10-H31 86°; C6-C11-C12-C13 85°; C2 on C3 equatorial; C7 on C6 equatorial; C12 on C11 equatorial; hydrogen bond O10-H···O14 2.13 Å	0.00
2	C1-C2-C3-C4 -121°; C5-C6-C7-C8 -75°; C6-C7-O10-H31 158°; C6-C11-C12-C13 73°; C2 on C3 equatorial; C7 on C6 equatorial; C12 on C11 equatorial	2.91
3	C1-C2-C3-C4 114°; C5-C6-C7-C8 -84°; C6-C7-O10-H31 54°; C6-C11-C12-C13 165°; C2 on C3 equatorial; C7 on C6 equatorial; C12 on C11 equatorial; hydrogen bond O10-H···O14 1.77 Å	7.04